## Conformers of CO/C=C/C=C\C=C/C(F)(F)F, computed (isolated molecules, atoms numbered as in the SMILES, hydrogens last, machine-learned potential, ±0.4 kJ/mol)

| conformer | shape | ΔE (kJ/mol) |
| --- | --- | --- |
| 1 | C1-O2-C3-C4 0°; C3-C4-C5-C6 -180°; C5-C6-C7-C8 -180°; C7-C8-C9-F10 122° | 0.0 |
| 2 | C1-O2-C3-C4 -173°; C3-C4-C5-C6 -179°; C5-C6-C7-C8 178°; C7-C8-C9-F10 -121° | 7.7 |
| 3 | C1-O2-C3-C4 2°; C3-C4-C5-C6 40°; C5-C6-C7-C8 -166°; C7-C8-C9-F10 141° | 11.9 |
| 4 | C1-O2-C3-C4 -1°; C3-C4-C5-C6 -179°; C5-C6-C7-C8 55°; C7-C8-C9-F10 14° | 13.0 |
| 5 | C1-O2-C3-C4 -170°; C3-C4-C5-C6 39°; C5-C6-C7-C8 -168°; C7-C8-C9-F10 171° | 18.0 |